Reaction energies (computed, isolated molecules, 298.15 K, from a machine-learned potential, ±3 kJ/mol)

reaction,type,reaction enthalpy (kJ/mol),Gibbs energy of reaction (kJ/mol),log10 K
CC(C)(C)N1CCN(S(C)(=O)=O)CC1 + C (methane) ⇌ CC (ethane) + CC(C)N1CCN(S(C)(=O)=O)CC1,exchange of groups with methane,15,9,-1.5
CC(C)(C)N1CCN([N+](=O)[O-])CC1 + ClCl (chlorine) ⇌ CC(C)(C)N1CCN([N+](=O)[O-])C(Cl)C1 + Cl (hydrogen chloride),chlorination of a saturated carbon,-128,-125,21.9
CC(C)N1CCN(Br)CC1 + ClCl (chlorine) ⇌ CC(CCl)N1CCN(Br)CC1 + Cl (hydrogen chloride),chlorination of a saturated carbon,-117,-112,19.7
CC(C)N1CCN(C#N)CC1 + ClCl (chlorine) ⇌ CC(C)N1CCN(C#N)C(Cl)C1 + Cl (hydrogen chloride),chlorination of a saturated carbon,-126,-124,21.7
CC(C)N1CCN(C(=O)O)CC1 + ClCl (chlorine) ⇌ CC(C)N1CCN(C(=O)O)C(Cl)C1 + Cl (hydrogen chloride),chlorination of a saturated carbon,-132,-129,22.6
CC(C)N1CCN(C(C)C)CC1 + ClCl (chlorine) ⇌ CC(C)N1CCN(C(C)C)C(Cl)C1 + Cl (hydrogen chloride),chlorination of a saturated carbon,-148,-146,25.5